# Computed hydrolysis of the C(=O)-O bond with O by substituent (gas phase, 298.15 K, ±0.03 eV)

substituent: molecule | product | reaction enthalpy (eV)
acetamido: C=CC(NC(C)=O)OC(=O)CC#CC | C=CC(O)NC(C)=O + CC#CCC(=O)O | -0.024
fluoro: C=CC(F)OC(=O)CC#CC | C=CC(O)F + CC#CCC(=O)O | -0.009
bromo: C=CC(Br)OC(=O)CC#CC | C=CC(O)Br + CC#CCC(=O)O | 0.019
formyl: C=CC(C=O)OC(=O)CC#CC | C=CC(O)C=O + CC#CCC(=O)O | 0.022
hydroxymethyl: C=CC(CO)OC(=O)CC#CC | C=CC(O)CO + CC#CCC(=O)O | 0.097
H: C=CCOC(=O)CC#CC | C=CCO + CC#CCC(=O)O | 0.168